**Geometry, calculated (isolated molecules, Å, at the energy minimum)**

O=C(O[C@H]1CO[C@@H](NO)C1)c1nnsn1, C6H8N4O4S:

Rotational constants (GHz): 1.109, 0.339, 0.303

23
O=C(O[C@H]1CO[C@@H](NO)C1)c1nnsn1 C6H8N4O4S
O 0.7908 -2.1204 0.4311
H -1.1832 -2.4912 0.0565
O -1.4983 1.9691 0.6964
H 2.1134 -1.5946 1.9324
S -0.8253 2.0161 -3.9571
C -1.2661 1.2770 -0.2554
C 0.4786 -0.1449 1.7122
N -0.7456 1.0647 -2.6595
H 3.0919 -1.1722 -0.1091
H 0.4088 -0.2478 2.7935
O -1.0138 -0.0315 -0.2253
C -1.2087 1.7879 -1.6580
O 1.8251 0.1632 -0.7988
H 1.2065 -0.4898 -1.1575
H -1.7077 -0.3892 1.6940
C 1.5279 -1.1123 1.1471
N -1.6163 3.0637 -1.9329
H 0.7215 0.8865 1.4801
H -0.7140 -2.6333 1.7712
C -0.8324 -0.6016 1.0866
N -1.4662 3.3401 -3.1851
N 2.4785 -0.4697 0.2924
C -0.5656 -2.0698 0.8449

C1C[C@H]2OCC[C@H]3CNCC[C@]32CNCN1, C12H23N3O:

Rotational constants (GHz): 0.837, 0.450, 0.373

39
C1C[C@H]2OCC[C@H]3CNCC[C@]32CNCN1 C12H23N3O
H 0.8978 2.5659 -1.4861
C -2.4862 1.0186 1.9122
H -3.9317 -1.3662 0.1767
C 2.3755 -1.3385 -0.1461
H -0.4525 -1.4595 1.0283
C 0.2765 0.1054 -0.2347
H -2.7852 0.5649 2.8677
C -2.9845 -0.9664 0.5406
H -1.3190 1.5382 -0.1436
H -2.7447 2.0868 1.9463
H -4.1660 0.6823 0.8461
H 3.5890 0.9481 0.4303
H 1.8984 -3.4006 -0.5843
H 2.2050 2.0285 0.5918
H -2.0898 -0.6659 -1.3880
C 2.5802 1.1415 0.0612
C 1.6941 -0.0666 0.3655
C -0.4966 1.2200 0.4974
H -0.5645 1.1152 2.5617
O 0.2247 -2.2849 -0.7159
C 1.4600 -2.5430 -0.0766
H 3.2770 -1.5298 0.4423
C -1.9208 -1.2925 -0.5113
C 1.3351 1.6609 -1.9345
H -2.7479 -1.4931 1.4737
N -3.1846 0.4632 0.7731
H -2.0785 -2.3266 -0.8237
H 1.4474 1.8505 -3.0019
H -0.5822 0.7193 -2.1231
N -1.0676 0.7631 1.7628
N 2.6487 1.3541 -1.3797
H 0.7828 -0.3798 -2.2772
H 1.5793 -0.1458 1.4539
H 3.2943 2.1041 -1.5839
H 1.2707 -2.8211 0.9695
C 0.4025 0.4754 -1.7189
H 2.6898 -1.1813 -1.1774
H 0.1425 2.0904 0.6502
C -0.4688 -1.2346 -0.0442

C1C[C@H]2OCC[C@@H]3CNCC[C@]32CNCN1, C12H23N3O:

Rotational constants (GHz): 0.745, 0.500, 0.388

39
C1C[C@H]2OCC[C@@H]3CNCC[C@]32CNCN1 C12H23N3O
C -1.2457 0.3762 1.2993
C -0.7894 -0.6310 -0.9230
H -0.2206 1.9920 2.3478
H -3.1139 1.4688 1.2170
C -0.1023 -0.0385 0.3416
H 1.6120 -1.3611 0.5703
H 1.7771 -1.1349 3.0410
O -2.1119 -1.0621 -0.6262
H -1.5606 1.2879 3.2219
H -3.8827 -0.3633 0.0027
H -3.2121 0.5066 -1.3873
H 3.1651 0.7534 -2.4095
C 2.1024 0.8525 -2.1761
H -0.0204 -2.6373 -0.9472
C 1.2384 -0.3951 2.4492
C 0.7476 -1.0305 1.1432
H -1.6847 -0.5669 1.6425
C 1.2751 -1.4765 -2.2277
N 1.3592 -0.1726 -2.8782
H 0.1361 -1.9080 1.3737
C -2.3499 1.0889 0.5369
H 1.7608 1.8139 -2.5816
H 1.5116 -2.2610 -2.9491
H 0.4495 0.1638 -3.1477
H -0.7787 -2.0943 -2.4275
C -0.7243 1.0472 2.5633
H 2.0406 -1.5066 -1.4561
H 0.1659 1.8113 -0.7637
C -0.1014 -1.7877 -1.6274
C -2.9704 0.0523 -0.4203
H 0.9969 1.7804 0.7748
H 2.7846 1.3206 -0.3302
N 2.0194 0.7948 -0.7233
H -1.9572 1.9465 -0.0118
H -0.8878 0.1950 -1.6422
C 0.7576 1.1725 -0.0945
N 0.1971 0.1822 3.3001
H 1.9571 0.3947 2.2186
H -0.3399 -0.5742 3.7068